Bond strengths of CCC(=O)C=CCOC(C)=O (computed, gas phase, 298.15 K, machine-learned potential, ±0.5 kcal/mol)

bond	radicals formed	bond dissociation enthalpy (kcal/mol)
C-H	CCC(=O)C=[C]COC(C)=O + hydrogen atom ([H])	109.8
C-H	CCC(=O)[C]=CCOC(C)=O + hydrogen atom ([H])	108.9
C-H	[CH2]CC(=O)C=CCOC(C)=O + hydrogen atom ([H])	101.6
C-C	[CH]=CC(=O)CC + [CH2]OC(C)=O	99.9
C-O	CCC(=O)C=CC[O] + acetyl radical (C[C]=O)	99.7
C-H	[CH2]C(=O)OCC=CC(=O)CC + hydrogen atom ([H])	98.5
C-C	CC[C]=O + [CH]=CCOC(C)=O	96.6
C-C	CCC(=O)C=CCO[C]=O + methyl radical ([CH3])	94.5
C-H	C[CH]C(=O)C=CCOC(C)=O + hydrogen atom ([H])	90.7
C-C	methyl radical ([CH3]) + [CH2]C(=O)C=CCOC(C)=O	85.0
C-C	ethyl radical ([CH2]C) + CC(=O)OCC=C[C]=O	83.7
C-H	CCC(=O)C=C[CH]OC(C)=O + hydrogen atom ([H])	79.8
C-O	[CH2]C=CC(=O)CC + CC([O])=O	70.6